Isomers (computed, isolated molecules, 298.15 K):

C8H7FO2 (±0.02 eV)

isomer: enthalpy above the lowest of these (eV)
CC(=O)Oc1ccccc1F: 0.148
CC(=O)c1c(O)cccc1F: 0.000
COC(=O)c1ccccc1F: 0.195

C6H10N2O4 (±0.01 eV)

COC(=O)C/C(=N\O)NC(C)=O: 0.183
COC(=O)C/C(=N/O)NC(C)=O: 0.000